## Vibrations, calculated (isolated molecules, harmonic)

### CN(C)c1c(C(C)(C)CF)ccc([P@@](C)CO)c1[Si](C)(C)C, C17H31FNOPSi

Vibrational wavenumbers, cm⁻¹: 26, 33, 48, 63, 75, 79, 102, 110, 118, 139, 145, 152, 158, 164, 179, 182, 185, 192, 201, 207, 214, 228, 241, 241, 251, 257, 265, 282, 286, 296, 301, 320, 340, 344, 364, 374, 391, 398, 434, 449, 491, 507, 526, 568, 607, 624, 642, 648, 669, 689, 701, 705, 720, 753, 773, 782, 808, 814, 829, 840, 853, 866, 868, 896, 908, 921, 940, 955, 976, 1000, 1013, 1049, 1061, 1068, 1096, 1120, 1142, 1157, 1169, 1183, 1189, 1203, 1211, 1228, 1248, 1272, 1281, 1283, 1286, 1294, 1309, 1321, 1324, 1348, 1399, 1401, 1407, 1408, 1430, 1451, 1455, 1458, 1460, 1464, 1465, 1467, 1472, 1474, 1475, 1478, 1484, 1492, 1494, 1495, 1504, 1511, 1518, 1528, 1533, 1554, 1578, 1601, 2951, 2972, 3014, 3018, 3024, 3026, 3028, 3037, 3039, 3041, 3042, 3062, 3091, 3098, 3102, 3104, 3105, 3113, 3118, 3118, 3126, 3133, 3135, 3136, 3140, 3149, 3169, 3193, 3199, 3225, 3788
Zero-point energy: 1187 kJ/mol
Entropy at 298.15 K (vibrations below 60 cm^-1 counted as 60): 744.5 J/(mol K)
Rotational constants (GHz): 0.317, 0.203, 0.154

### CN(C)c1c(C(C)(C)CNN)[nH]c(O)c1[N+](=O)[O-], C10H19N5O3

Vibrational wavenumbers, cm⁻¹: 29, 71, 81, 89, 107, 139, 150, 157, 172, 188, 198, 209, 222, 245, 257, 262, 270, 290, 293, 313, 329, 341, 344, 382, 419, 446, 502, 525, 531, 573, 623, 697, 699, 732, 743, 765, 787, 802, 847, 878, 909, 939, 954, 960, 973, 1021, 1040, 1071, 1086, 1110, 1121, 1154, 1166, 1184, 1190, 1222, 1246, 1254, 1262, 1268, 1308, 1319, 1333, 1355, 1384, 1392, 1394, 1418, 1438, 1454, 1478, 1483, 1486, 1488, 1496, 1503, 1511, 1518, 1521, 1522, 1531, 1538, 1603, 1623, 1653, 1673, 2976, 3008, 3013, 3022, 3033, 3080, 3083, 3084, 3096, 3105, 3114, 3116, 3120, 3149, 3446, 3458, 3473, 3483, 3580
Zero-point energy: 818 kJ/mol
Entropy at 298.15 K (vibrations below 60 cm^-1 counted as 60): 577.8 J/(mol K)
Rotational constants (GHz): 0.613, 0.316, 0.230